# Acidities (calculated, isolated molecules, 298.15 K, ±2 kJ/mol)

## COC(CO)CCC(=O)O

ion formed: atom, deprotonation enthalpy (kJ/mol)
- COC(CO)CCC(=O)[O-]: O, 1401.7
- COC(CO)C[CH-]C(=O)O: C, 1493.4

## C=COC(C#N)C=CN(C)C

- C=CO[C-](C#N)C=CN(C)C: C, 1502.0

## OCc1cc(Cl)nc(CO)c1

- [O-]Cc1cc(Cl)nc(CO)c1: O, 1485.6
- [O-]Cc1cc(CO)cc(Cl)n1: O, 1515.0

## C=CCCCCOP(=O)(O)O

- C=CCCCCOP(=O)([O-])O: O, 1369.9

## CC(=O)Nc1ccc2nc(C(C)C)[nH]c2c1

- CC(=O)Nc1ccc2nc(C(C)C)[n-]c2c1: N, 1402.3
- CC(=O)[N-]c1ccc2nc(C(C)C)[nH]c2c1: N, 1457.3
- [CH2-]C(=O)Nc1ccc2nc(C(C)C)[nH]c2c1: C, 1537.6